Geometry, computed (isolated molecules, Å, at the energy minimum)

37
C14H16BN3O3
H 0.644 0.060 -6.653
O 1.311 -1.519 3.963
H 1.975 -0.431 -0.354
H -1.273 1.271 4.340
H -1.042 -0.765 -3.007
N -0.235 -0.480 -4.876
C 0.657 1.954 -4.037
C -0.618 0.824 0.576
O -0.292 2.838 -1.517
C 0.445 0.374 -5.637
C -1.283 1.959 1.039
H 0.007 -2.019 -1.087
C -1.100 1.132 3.280
C -0.425 -0.012 2.834
H 0.121 -3.325 0.047
B 0.053 -0.994 3.964
H 2.490 -2.020 0.213
H 2.541 -0.632 1.304
H 0.668 -2.054 1.856
C 1.974 -1.105 0.504
H -1.279 -2.256 0.108
C -0.018 1.137 -3.132
N -0.408 0.660 -0.811
H -0.195 -0.272 -1.114
H -2.033 2.993 2.752
H -1.597 2.711 0.335
C 0.555 -1.426 0.978
H 1.000 2.932 -3.725
C -0.179 -0.182 1.457
C -0.202 -2.289 -0.048
O -0.752 -1.307 5.025
C -0.462 -0.085 -3.621
N 0.902 1.580 -5.290
C -0.256 1.644 -1.745
H 1.461 -2.064 4.740
C -1.522 2.111 2.394
H -1.633 -0.943 4.943
SMILES: CC(C)c1c(NC(=O)c2cncnc2)cccc1B(O)O